## Computed conformers (isolated molecules, atoms numbered as in the SMILES, hydrogens last, ±0.1 kcal/mol)

### CC(C)(C=O)[C@]12CSCC[C@@H]1[C@H]1OCC[C@@H]1N2

| conformer | shape | relative energy (kcal/mol) |
| --- | --- | --- |
| 1 | C1-C2-C4-O5 -136°; C1-C2-C6-C7 -71°; C2 on C6 axial; N17 on C6 equatorial; C12 on C11 equatorial | 0.00 |
| 2 | C1-C2-C4-O5 -20°; C1-C2-C6-C7 169°; C2 on C6 axial; N17 on C6 equatorial; C12 on C11 equatorial | 2.43 |
| 3 | C1-C2-C4-O5 -171°; C1-C2-C6-C7 166°; C2 on C6 axial; N17 on C6 equatorial; C12 on C11 equatorial | 2.48 |
| 4 | C1-C2-C4-O5 17°; C1-C2-C6-C7 47°; C2 on C6 axial; N17 on C6 equatorial; C12 on C11 equatorial | 3.86 |
| 5 | C1-C2-C4-O5 -121°; C1-C2-C6-C7 48°; C2 on C6 axial; N17 on C6 equatorial; C12 on C11 equatorial | 4.83 |

### COc1cc(C(N)=O)cc(N)c1Oc1ccncc1CO

| conformer | shape | relative energy (kcal/mol) |
| --- | --- | --- |
| 1 | C1-O2-C3-C4 2°; C4-C5-C6-N7 -21°; C5-C6-N7-H26 -24°; C9-C10-N11-H29 26°; C10-C12-O13-C14 -100° | 0.00 |
| 2 | C1-O2-C3-C4 -2°; C4-C5-C6-N7 -160°; C5-C6-N7-H26 172°; C9-C10-N11-H29 -30°; C10-C12-O13-C14 -96°; hydrogen bond N11-H···O21 2.16 Å | 1.23 |
| 3 | C1-O2-C3-C4 -1°; C4-C5-C6-N7 -159°; C5-C6-N7-H26 23°; C9-C10-N11-H29 162°; C10-C12-O13-C14 -81° | 1.35 |
| 4 | C1-O2-C3-C4 2°; C4-C5-C6-N7 160°; C5-C6-N7-H26 -22°; C9-C10-N11-H29 28°; C10-C12-O13-C14 -102° | 1.50 |
| 5 | C1-O2-C3-C4 1°; C4-C5-C6-N7 20°; C5-C6-N7-H26 172°; C9-C10-N11-H29 157°; C10-C12-O13-C14 98° | 1.69 |

### CN(C)C(=O)CC(=O)c1ccco1

| conformer | shape | relative energy (kcal/mol) |
| --- | --- | --- |
| 1 | C1-N2-C4-O5 0°; N2-C4-C6-C7 73°; C4-C6-C7-O8 -114°; C6-C7-C9-C10 -2° | 0.00 |
| 2 | C1-N2-C4-O5 -167°; N2-C4-C6-C7 -79°; C4-C6-C7-O8 11°; C6-C7-C9-C10 -179° | 1.17 |
| 3 | C1-N2-C4-O5 173°; N2-C4-C6-C7 -71°; C4-C6-C7-O8 105°; C6-C7-C9-C10 175° | 1.58 |
| 4 | C1-N2-C4-O5 -179°; N2-C4-C6-C7 177°; C4-C6-C7-O8 108°; C6-C7-C9-C10 176° | 1.94 |
| 5 | C1-N2-C4-O5 -5°; N2-C4-C6-C7 179°; C4-C6-C7-O8 107°; C6-C7-C9-C10 176° | 1.94 |

### CS[C@H]1CCC[C@@H]1O

| conformer | shape | relative energy (kcal/mol) |
| --- | --- | --- |
| 1 | C1-S2-C3-C4 -57°; C6-C7-O8-H20 -165° | 0.00 |
| 2 | C1-S2-C3-C4 -57°; C6-C7-O8-H20 -165° | 0.01 |
| 3 | C1-S2-C3-C4 81°; C6-C7-O8-H20 -170° | 0.21 |
| 4 | C1-S2-C3-C4 144°; C6-C7-O8-H20 173° | 1.01 |

### CC[C@H]1OCCCS1

| conformer | shape | relative energy (kcal/mol) |
| --- | --- | --- |
| 1 | C1-C2-C3-O4 62°; C2 on C3 equatorial | 0.00 |
| 2 | C1-C2-C3-O4 174°; C2 on C3 equatorial | 0.29 |
| 3 | C1-C2-C3-O4 -59°; C2 on C3 equatorial | 0.50 |
| 4 | C1-C2-C3-O4 68° | 4.38 |
| 5 | C1-C2-C3-O4 180° | 4.66 |

### CC(C)N(O)C(=O)O

| conformer | shape | relative energy (kcal/mol) |
| --- | --- | --- |
| 1 | C1-C2-N4-O5 60°; C2-N4-O5-H16 151°; C2-N4-C6-O7 -151°; N4-C6-O8-H17 176°; hydrogen bond O5-H···O7 1.95 Å | 0.00 |
| 2 | C1-C2-N4-O5 60°; C2-N4-O5-H16 120°; C2-N4-C6-O7 -24°; N4-C6-O8-H17 176° | 1.16 |
| 3 | C1-C2-N4-O5 65°; C2-N4-O5-H16 -104°; C2-N4-C6-O7 35°; N4-C6-O8-H17 9°; hydrogen bond O8-H···O5 1.91 Å | 1.23 |
| 4 | C1-C2-N4-O5 156°; C2-N4-O5-H16 -122°; C2-N4-C6-O7 23°; N4-C6-O8-H17 -176° | 3.02 |
| 5 | C1-C2-N4-O5 158°; C2-N4-O5-H16 -103°; C2-N4-C6-O7 36°; N4-C6-O8-H17 10°; hydrogen bond O8-H···O5 1.89 Å | 3.06 |